Conformers of CSc1ccccc1C(=O)O[C@@]1(C(F)F)CC[C@H]2NCN[C@H]2N1, calculated (isolated molecules, atoms numbered as in the SMILES, hydrogens last, machine-learned potential, ±0.4 kJ/mol)

| conformer | shape | ΔE (kJ/mol) |
| --- | --- | --- |
| 1 | C1-S2-C3-C4 7°; C7-C8-C9-O10 -15°; C8-C9-O11-C12 175°; C9-O11-C12-C13 70°; O11-C12-C13-F14 59° | 0.0 |
| 2 | C1-S2-C3-C4 100°; C7-C8-C9-O10 -104°; C8-C9-O11-C12 -178°; C9-O11-C12-C13 64°; O11-C12-C13-F14 160°; hydrogen bond N23-H···O10 2.28 Å | 0.8 |
| 3 | C1-S2-C3-C4 89°; C7-C8-C9-O10 76°; C8-C9-O11-C12 178°; C9-O11-C12-C13 70°; O11-C12-C13-F14 65° | 10.9 |
| 4 | C1-S2-C3-C4 -98°; C7-C8-C9-O10 133°; C8-C9-O11-C12 179°; C9-O11-C12-C13 -56°; O11-C12-C13-F14 -170° | 18.6 |
| 5 | C1-S2-C3-C4 133°; C7-C8-C9-O10 137°; C8-C9-O11-C12 -176°; C9-O11-C12-C13 -174°; O11-C12-C13-F14 67° | 25.0 |